**Computed tautomeric equilibria (gas phase, 298.15 K, machine-learned potential, ±0.016 eV)**

| tautomer A | tautomer B | ΔH (A to B) (eV) | ΔG (A to B) (eV) |
| --- | --- | --- | --- |
| CC(O)=CCC(C)O | CC(=O)CCC(C)O | -0.352 | -0.361 |
| C=C(O)CCC(C)O | CC(=O)CCC(C)O | -0.509 | -0.537 |
| CP(C)C1=C(O)OCC1 | CP(C)C1CCOC1=O | -0.842 | -0.812 |